Computed isomers (isolated molecules, 298.15 K)

C6H10O3S (±0.2 kcal/mol)

isomer                     relative enthalpy (kcal/mol)
CC(=O)O/C=C(/C)[S@@](C)=O  1.5
CC(=O)O/C=C(\C)[S@@](C)=O  0.0

C7H10O5 (±0.5 kcal/mol)

isomer                      relative enthalpy (kcal/mol)
C=CCOC(=O)[C@@H](O)OC(C)=O  6.0
CC(=O)COC(=O)OCC(C)=O       0.2
O=C(O)CC(=O)C(=O)CCCO       0.0

C8H9F3N2 (±0.6 kcal/mol)

isomer                      relative enthalpy (kcal/mol)
FC(F)(F)c1cc(C2CCC2)n[nH]1  16.1
CN(C)c1cccnc1C(F)(F)F       4.9
CN(C)c1cnccc1C(F)(F)F       4.6
CN(C)c1ccncc1C(F)(F)F       2.4
CN(C)c1cncc(C(F)(F)F)c1     0.0

C7H17BO4 (±0.5 kcal/mol)

isomer                            relative enthalpy (kcal/mol)
COC(CC(C)C)(OC)B(O)O              20.7
CC(C)(C)COCOCB(O)O                14.7
COC(CB(O)O)(OC)C(C)C              13.0
CC(C)(C)[C@@H](O)[C@@H](O)CB(O)O  0.0